A distorted molecule, calculated positions (Å), relaxed positions (Å), forces (eV/Å, ±0.009) and work on the way back, half of force times distance (eV). Atoms in the order of the SMILES, hydrogens last

C=CCC(=O)C(=O)c1ccc(Cl)cc1:

23
positions, relaxed positions, forces, work
C 1.237 -0.268 3.116 1.282 -0.242 3.090 2.923 0.844 -2.604 0.111
C 1.169 0.979 2.599 1.137 0.989 2.604 -2.177 -0.618 1.268 0.035
C 1.974 1.570 1.499 1.999 1.562 1.512 1.918 -1.333 0.471 0.032
C 1.244 1.467 0.199 1.235 1.499 0.212 -0.965 3.474 -1.022 0.053
O 0.775 2.500 -0.344 0.790 2.463 -0.367 0.984 -2.729 0.950 0.047
C 1.124 0.079 -0.422 1.085 0.093 -0.391 -0.811 1.415 0.687 0.036
O 2.041 -0.667 -0.326 2.058 -0.634 -0.352 2.399 -1.484 0.187 -0.007
C -0.110 -0.312 -1.005 -0.191 -0.313 -1.026 -5.014 2.375 -1.179 0.214
C -0.284 -1.501 -1.702 -0.225 -1.543 -1.690 5.589 -1.550 1.210 0.205
C -1.381 -1.984 -2.214 -1.396 -1.994 -2.272 -5.294 -2.511 -3.209 0.145
C -2.606 -1.209 -2.178 -2.542 -1.209 -2.181 2.418 -1.229 0.446 0.077
Cl -4.020 -1.799 -2.876 -4.007 -1.767 -2.903 -0.643 -0.265 -0.324 -0.004
C -2.562 -0.042 -1.502 -2.531 0.012 -1.521 0.353 3.989 1.121 0.103
C -1.316 0.530 -0.962 -1.350 0.461 -0.946 0.181 -2.956 0.096 0.100
H 2.077 -0.896 2.705 2.066 -0.895 2.732 -1.035 0.328 0.716 0.016
H 0.627 -0.641 3.871 0.622 -0.623 3.856 -0.993 -0.429 1.012 -0.009
H 0.301 1.568 2.953 0.335 1.622 2.968 0.661 0.004 -0.234 0.010
H 2.912 0.944 1.431 2.906 0.970 1.408 -0.820 0.616 -0.143 0.012
H 2.276 2.587 1.749 2.249 2.603 1.702 -0.292 0.024 -0.388 0.013
H 0.642 -2.168 -1.756 0.679 -2.132 -1.737 -1.244 1.013 0.034 -0.004
H -1.512 -3.003 -2.798 -1.434 -2.942 -2.790 0.823 2.158 1.430 0.104
H -3.475 0.625 -1.460 -3.434 0.601 -1.465 1.126 -0.997 0.061 0.035
H -1.340 1.425 -0.340 -1.334 1.417 -0.445 -0.088 -0.137 -0.587 0.031

Sum of the work: 1.354 eV. Energy above the relaxed shape: 1.386 eV